# Isomers, calculated (gas phase, 298.15 K, ±1.2 kJ/mol)

## C15H20N2Si

isomer: enthalpy above the lowest of these (kJ/mol)
C=C[C@@H](N/C=C/[Si](C)(C)C)c1ccc(C#N)cc1: 0
C=C[C@@H](N/C=C\[Si](C)(C)C)c1ccc(C#N)cc1: 7

## C17H29NS2

S[C@@H](C[C@@H]1CCC[C@@H]2CCS[C@@H]21)CN1CCC[C@H]2C[C@H]21: 0
S[C@@H](C[C@@H]1CCC[C@H]2CCS[C@H]21)CN1CCC[C@@H]2C[C@@H]21: 1
S[C@@H](C[C@@H]1CCC[C@H]2CCS[C@H]21)CN1CCC[C@H]2C[C@H]21: 7